Bonds broken and formed (calculated, gas phase, 298.15 K, bond dissociation enthalpies in kJ/mol, ±2 kJ/mol)

C=CC(O)(C#N)C[N+](=O)[O-] + Cl (hydrogen chloride) → C=CC(O)(C#N)CCl + O=[NH+][O-]
Broken: C-N in C=CC(O)(C#N)C[N+](=O)[O-] 252, Cl-H in Cl (hydrogen chloride) 431
Formed: C-Cl in C=CC(O)(C#N)CCl 352, N-H in O=[NH+][O-] 294
ΔH = 683 - 646 = 37 kJ/mol